Computed geometry (gas phase, Å, at the energy minimum):

**COCOC(=O)O/N=C\OC[C@@H]1N[C@@H]([Si](C)(C)C)C[C@H]1P(C)C, C14H29N2O5PSi**

52
C14H29N2O5PSi
N 1.520 1.834 1.001
O -4.161 -2.356 -2.579
H 0.506 -0.221 -1.251
H 5.551 0.845 -0.932
H -1.441 -1.626 0.966
H -1.003 2.554 0.499
H 6.452 2.322 -0.595
O -5.391 -1.628 -0.840
H 3.887 4.728 -0.305
O -7.430 -2.500 -0.329
H 3.339 4.528 1.359
O -3.395 -0.719 -1.318
C -2.692 0.803 0.092
C 1.035 -0.174 -0.295
H 1.136 -2.665 -1.780
H 4.642 0.526 2.056
C -0.826 -2.231 0.299
H -6.696 -3.844 1.068
H 2.187 2.347 -0.907
C 2.504 0.258 -0.501
H -0.122 2.275 -1.011
H -5.881 -3.613 -1.091
N -3.656 -0.006 -0.118
O -1.641 0.978 -0.701
H 5.065 4.666 1.005
C 4.671 1.616 2.105
H 1.917 1.473 1.860
Si 4.215 2.399 0.468
H 3.162 -0.334 0.144
C 1.642 -2.857 -0.832
H 2.707 -2.659 -0.948
C -0.588 1.788 -0.158
H 5.180 2.327 -1.814
H -2.768 1.402 0.992
P 0.950 -1.827 0.522
C -7.111 -2.834 1.014
C 5.464 1.929 -0.839
C -6.370 -2.640 -1.181
H 2.835 0.113 -1.529
H -6.716 -2.471 -2.195
C 4.120 4.253 0.649
H -6.396 -2.125 1.431
H -8.039 -2.793 1.574
H -1.161 -2.072 -0.726
H -0.054 0.535 1.488
C 2.533 1.732 -0.067
H -0.981 -3.276 0.569
C 0.427 0.942 0.594
H 4.003 1.937 2.906
H 5.683 1.906 2.392
C -4.335 -1.635 -1.637
H 1.523 -3.910 -0.577

Rotational constants (GHz): 0.514, 0.076, 0.072

**COCOC(=O)c1cc(NC(=O)[C@@]2([Si](C)(C)C)CO2)cnn1, C13H19N3O5Si**

41
C13H19N3O5Si
H -2.201 -5.165 -3.373
H 1.051 7.515 2.399
C 2.447 5.444 1.684
H -3.028 -1.940 -2.141
H -1.517 -0.385 3.315
H 2.774 5.966 2.583
O 0.683 -0.983 -0.924
Si -0.972 -3.305 -2.335
H -1.100 -5.781 -2.149
C -0.203 0.041 1.649
C 0.557 -3.275 -3.392
H 3.279 5.093 1.084
H 0.109 7.530 0.891
H 1.181 0.908 0.223
N -0.455 -1.189 1.057
C 0.629 6.898 1.602
O -1.335 -3.616 0.491
H -2.520 -2.084 -3.822
N -0.697 1.466 3.530
O 2.221 3.159 0.326
C 0.636 1.016 1.145
C -0.005 -4.100 0.344
C 0.741 2.183 1.904
O 1.709 4.322 2.191
H 1.259 -4.054 -3.093
C -0.485 -3.006 -0.523
H 0.659 -3.863 1.167
H -1.673 -0.976 -2.744
H 0.300 -3.442 -4.439
H -0.067 6.180 2.035
C -0.845 0.333 2.861
C -1.798 -4.974 -2.378
H -1.082 -1.827 1.525
H 0.076 -5.100 -0.062
C -2.160 -1.950 -2.801
N 0.107 2.415 3.048
H 1.059 -2.312 -3.306
C 1.637 3.266 1.373
H -2.620 -5.024 -1.664
C -0.014 -1.625 -0.164
O 1.661 6.240 0.882

Rotational constants (GHz): 0.574, 0.098, 0.090

**COCOC(=O)c1nc[nH]c1F, C6H7FN2O3**

19
C6H7FN2O3
H 2.748 -1.925 0.568
O -0.488 -1.151 0.392
C 0.209 -2.399 0.540
H -3.209 2.896 0.173
O 1.035 -2.394 1.642
N -1.537 2.922 -1.171
O 0.957 -0.487 -1.220
C -0.012 -0.295 -0.524
N -1.946 1.193 0.155
C -2.350 2.375 -0.210
H 1.988 -0.561 1.412
H -0.567 -3.132 0.726
C -0.813 0.930 -0.594
H 0.756 -2.599 -0.382
H 2.834 -1.813 2.344
F 0.367 2.252 -2.292
C -0.569 2.001 -1.408
C 2.216 -1.626 1.472
H -1.620 3.815 -1.622

Rotational constants (GHz): 2.040, 0.528, 0.459